Calculated conformers of CCCOc1cccc(Cl)c1 (gas phase, atoms numbered as in the SMILES, hydrogens last, from a machine-learned potential, ±0.4 kJ/mol):

conformer,shape,relative energy (kJ/mol)
1,C1-C2-C3-O4 -64°; C2-C3-O4-C5 179°; C3-O4-C5-C6 -180°,0.0
2,C1-C2-C3-O4 180°; C2-C3-O4-C5 180°; C3-O4-C5-C6 180°,0.6
3,C1-C2-C3-O4 -180°; C2-C3-O4-C5 180°; C3-O4-C5-C6 0°,1.3
4,C1-C2-C3-O4 60°; C2-C3-O4-C5 79°; C3-O4-C5-C6 -179°,4.6